Geometry (computed, gas phase, Å, at the energy minimum)

**CCOc1nnnc(C(=O)c2nnc(CS)o2)c1[C@H](C)NO, C11H14N6O4S**

36
C11H14N6O4S
C 3.0782 0.6512 -4.3980
C 3.1691 0.7030 -2.8959
O 1.9121 0.1983 -2.3923
C 1.7469 0.1798 -1.0698
N 2.7368 0.6049 -0.3015
N 2.6065 0.5962 1.0240
N 1.5036 0.1924 1.5853
C 0.4884 -0.2524 0.8141
C -0.6714 -0.7738 1.6086
O -1.1331 -1.8773 1.4325
C -1.2288 0.1417 2.6262
N -1.1047 1.4271 2.6721
N -1.8998 1.8457 3.7341
C -2.4221 0.7708 4.2325
C -3.2982 0.6680 5.4169
S -2.3917 0.1094 6.8906
O -2.0535 -0.3510 3.5774
C 0.5283 -0.3019 -0.5603
C -0.5860 -0.8265 -1.4296
C -0.2336 -2.1923 -2.0130
N -0.9116 0.1969 -2.4308
O -2.0636 -0.2857 -3.1438
H 4.0079 1.0163 -4.8306
H 2.9151 -0.3680 -4.7425
H 2.2637 1.2771 -4.7574
H 3.9739 0.0834 -2.5056
H 3.3117 1.7152 -2.5238
H -3.7589 1.6340 5.5954
H -4.0743 -0.0748 5.2480
H -1.5971 1.1827 6.9680
H -1.4796 -0.9283 -0.8181
H -1.0393 -2.5211 -2.6650
H 0.6893 -2.1365 -2.5898
H -0.1081 -2.9209 -1.2138
H -0.1794 0.1937 -3.1324
H -2.6968 0.4228 -3.0117

Rotational constants (GHz): 0.566, 0.116, 0.105

**CCOc1nnnc2c1CCCC2, C9H13N3O**

26
C9H13N3O
C -1.8735 -0.8969 3.6509
C -0.4794 -0.7707 3.0948
O -0.6214 -0.4205 1.7046
C 0.5033 -0.2398 1.0088
N 1.6707 -0.3849 1.6132
N 2.7941 -0.2049 0.9136
N 2.7654 0.1052 -0.3506
C 1.5808 0.2584 -0.9897
C 0.3770 0.1007 -0.3427
C -0.9547 0.2647 -1.0140
C -0.8190 0.9530 -2.3679
C 0.3380 0.3545 -3.1599
C 1.6584 0.6145 -2.4448
H -2.4084 0.0470 3.5667
H -2.4335 -1.6623 3.1179
H -1.8240 -1.1734 4.7026
H 0.0966 0.0048 3.5963
H 0.0806 -1.7013 3.1668
H -1.6237 0.8140 -0.3515
H -1.4017 -0.7258 -1.1383
H -0.6343 2.0197 -2.2177
H -1.7546 0.8649 -2.9193
H 0.1840 -0.7227 -3.2645
H 0.3744 0.7715 -4.1657
H 1.9227 1.6725 -2.5203
H 2.4823 0.0578 -2.8893

Rotational constants (GHz): 1.417, 0.567, 0.414

**CCOc1nnnc2csc(/C=C/[C@]34C[C@H](N)N[C@@H]3CSCN4)c12, C15H20N6OS2**

44
C15H20N6OS2
C 0.5386 -3.7959 2.3334
C 0.3200 -2.7923 3.4355
O 0.2146 -1.5031 2.7980
C -0.0402 -0.4628 3.5882
N -0.1719 -0.6254 4.8717
N -0.4473 0.4636 5.6951
N -0.6000 1.6425 5.2403
C -0.4767 1.8577 3.8832
C -0.6272 3.0815 3.2686
S -0.3835 2.9281 1.5942
C -0.0883 1.2364 1.6535
C 0.2053 0.4534 0.4655
C -0.0837 0.8407 -0.7826
C 0.3042 0.0658 -2.0179
C 1.5649 0.6958 -2.6258
C 1.0419 1.9182 -3.4329
N 1.3527 3.2429 -2.9326
N -0.4159 1.7485 -3.4233
C -0.6776 0.3441 -3.1718
C -2.1055 -0.0227 -2.8345
S -2.1734 -1.8219 -2.5918
C -0.8157 -1.9800 -1.3702
N 0.4461 -1.3514 -1.7116
C -0.1700 0.8156 2.9708
H -0.3032 -3.7962 1.6430
H 1.4451 -3.5682 1.7760
H 0.6349 -4.7925 2.7606
H -0.5947 -2.9806 3.9941
H 1.1453 -2.7638 4.1444
H -0.8573 4.0282 3.7254
H 0.6789 -0.5040 0.6356
H -0.5903 1.7825 -0.9648
H 2.0248 -0.0279 -3.3034
H 2.3012 0.9826 -1.8781
H 1.4505 1.8701 -4.4469
H 2.3512 3.4066 -2.9460
H 1.0338 3.3344 -1.9761
H -0.8480 2.1050 -4.2635
H -0.3646 -0.3026 -4.0069
H -2.7858 0.1951 -3.6572
H -2.4558 0.5041 -1.9469
H -1.1665 -1.5791 -0.4229
H -0.6647 -3.0515 -1.2581
H 0.8535 -1.8214 -2.5113

Rotational constants (GHz): 0.300, 0.138, 0.108

**CCOc1nnnc2csc(/C=C/[C@]34C[C@@H](N)N[C@@H]3CSCN4)c12, C15H20N6OS2**

44
C15H20N6OS2
C 4.3802 -1.4382 -2.4577
C 3.5240 -0.2180 -2.6977
O 2.1571 -0.4444 -2.2845
C 1.3643 -1.1022 -3.1313
N 1.8173 -1.5070 -4.2811
N 0.9891 -2.1809 -5.1732
N -0.2300 -2.4339 -4.9114
C -0.7526 -2.0263 -3.7024
C -2.0548 -2.2375 -3.3075
S -2.3117 -1.5872 -1.7596
C -0.7024 -1.0090 -1.5875
C -0.2455 -0.3000 -0.4056
C -1.0283 0.0810 0.6113
C -0.5314 0.7617 1.8710
C -0.5203 -0.2675 3.0052
C -2.0008 -0.4135 3.3971
N -2.1290 -0.5797 4.8274
N -2.6572 0.7802 2.7957
C -1.5978 1.7139 2.4347
C -1.9846 2.8059 1.4616
S -0.5277 3.8549 1.1966
C 0.6531 2.5583 0.7470
N 0.7203 1.4880 1.7370
C 0.0148 -1.3328 -2.7295
H 5.4161 -1.2045 -2.7012
H 4.3328 -1.7405 -1.4130
H 4.0565 -2.2627 -3.0869
H 3.5294 0.0745 -3.7443
H 3.8412 0.6186 -2.0806
H -2.8387 -2.7337 -3.8526
H 0.8130 -0.0758 -0.4039
H -2.0920 -0.1370 0.5920
H 0.0360 0.1579 3.8431
H -0.0687 -1.2188 2.7314
H -2.4384 -1.3034 2.9441
H -1.7812 0.2306 5.3244
H -3.0908 -0.7319 5.0981
H -3.3225 1.1856 3.4397
H -1.1337 2.1983 3.3037
H -2.7520 3.4610 1.8731
H -2.3492 2.3926 0.5210
H 0.3954 2.2068 -0.2550
H 1.6197 3.0569 0.7042
H 1.4810 0.8593 1.5069

Rotational constants (GHz): 0.320, 0.120, 0.104

**CCOc1nnnc2csc(/C=C\[C@]34C[C@H](N)N[C@H]3CSCN4)c12, C15H20N6OS2**

44
C15H20N6OS2
C 2.1465 -4.8610 -1.2429
C 2.2409 -3.7094 -0.2708
O 1.0923 -2.8388 -0.3713
C -0.0171 -3.2108 0.2638
N -0.0669 -4.3239 0.9353
N -1.2304 -4.6903 1.6060
N -2.2767 -3.9643 1.6072
C -2.2636 -2.7701 0.9177
C -3.3187 -1.8851 0.8552
S -2.8877 -0.5390 -0.0811
C -1.3035 -1.0928 -0.4145
C -0.3724 -0.3498 -1.2716
C 0.0703 0.9056 -1.1185
C -0.2137 1.8670 0.0098
C -1.5379 2.6448 -0.2192
C -1.1068 4.0378 -0.6429
N -0.7869 4.0266 -2.0750
N 0.0722 4.2280 0.1750
C 0.8671 3.0034 0.0580
C 1.8186 2.8689 1.2349
S 2.4772 1.1932 1.3052
C 0.8586 0.3706 1.6462
N -0.3049 1.1421 1.2790
C -1.1311 -2.3259 0.1881
H 2.0095 -4.4939 -2.2585
H 3.0700 -5.4380 -1.2078
H 1.3201 -5.5160 -0.9809
H 3.0759 -3.0552 -0.5064
H 2.3249 -4.0600 0.7550
H -4.2918 -1.9806 1.3045
H 0.0022 -0.9077 -2.1211
H 0.7232 1.2876 -1.8925
H -2.1750 2.1638 -0.9581
H -2.0861 2.6988 0.7214
H -1.8494 4.7960 -0.3803
H -0.5411 4.9579 -2.3875
H -1.5957 3.7437 -2.6146
H 0.5979 5.0537 -0.0813
H 1.4496 2.9709 -0.8665
H 2.6696 3.5400 1.1272
H 1.3146 3.1227 2.1676
H 0.7912 0.1460 2.7081
H 0.8921 -0.5614 1.0867
H -0.5269 1.8045 2.0109

Rotational constants (GHz): 0.348, 0.148, 0.123

**CCOc1nnnc2nc(C(F)(F)F)[nH]c12, C7H6F3N5O**

22
C7H6F3N5O
C 3.5956 -0.5866 -1.4447
C 2.3268 -1.3654 -1.2226
O 1.3787 -0.4530 -0.6217
C 0.1781 -0.9497 -0.3405
N -0.1305 -2.2042 -0.5955
N -1.3571 -2.7081 -0.3068
N -2.2995 -1.9959 0.2341
C -2.0172 -0.7083 0.5084
N -2.8700 0.2125 1.0779
C -2.1500 1.2967 1.1372
C -2.6343 2.6057 1.6942
F -1.6597 3.5221 1.5822
F -2.9512 2.5020 2.9771
F -3.6945 3.0528 1.0377
N -0.8786 1.1687 0.6495
C -0.7868 -0.1308 0.2404
H 3.9957 -0.2199 -0.5019
H 4.3395 -1.2331 -1.9067
H 3.4188 0.2607 -2.1037
H 1.9023 -1.7416 -2.1511
H 2.4683 -2.2087 -0.5499
H -0.1744 1.8843 0.6063

Rotational constants (GHz): 0.989, 0.293, 0.236